# Conformers (calculated, gas phase, atoms numbered as in the SMILES, hydrogens last, from a machine-learned potential, ±0.4 kJ/mol)

## CC(=O)C[C@H](C=O)COC(C)=O

conformer: shape | energy above the lowest (kJ/mol)
1: C1-C2-C4-C5 147°; C2-C4-C5-C6 -66°; C4-C5-C6-O7 -2°; C4-C5-C8-O9 53°; C5-C8-O9-C10 89° | 0.00
2: C1-C2-C4-C5 -175°; C2-C4-C5-C6 -162°; C4-C5-C6-O7 0°; C4-C5-C8-O9 55°; C5-C8-O9-C10 90° | 0.47
3: C1-C2-C4-C5 147°; C2-C4-C5-C6 -68°; C4-C5-C6-O7 5°; C4-C5-C8-O9 61°; C5-C8-O9-C10 179° | 0.97
4: C1-C2-C4-C5 -156°; C2-C4-C5-C6 60°; C4-C5-C6-O7 13°; C4-C5-C8-O9 -158°; C5-C8-O9-C10 80° | 4.52
5: C1-C2-C4-C5 158°; C2-C4-C5-C6 -66°; C4-C5-C6-O7 -8°; C4-C5-C8-O9 -177°; C5-C8-O9-C10 179° | 4.99

## CC(=O)C[C@H](C=O)C[Si](C)(C)C

1: C1-C2-C4-C5 151°; C2-C4-C5-C6 -67°; C4-C5-C6-O7 -4°; C4-C5-C8-Si9 -82°; C5-C8-Si9-C10 -64° | 0.00
2: C1-C2-C4-C5 -169°; C2-C4-C5-C6 -170°; C4-C5-C6-O7 4°; C4-C5-C8-Si9 53°; C5-C8-Si9-C10 -74° | 3.67
3: C1-C2-C4-C5 171°; C2-C4-C5-C6 67°; C4-C5-C6-O7 32°; C4-C5-C8-Si9 -56°; C5-C8-Si9-C10 76° | 3.81
4: C1-C2-C4-C5 -164°; C2-C4-C5-C6 -162°; C4-C5-C6-O7 -117°; C4-C5-C8-Si9 -155°; C5-C8-Si9-C10 65° | 4.15
5: C1-C2-C4-C5 -139°; C2-C4-C5-C6 61°; C4-C5-C6-O7 -1°; C4-C5-C8-Si9 -57°; C5-C8-Si9-C10 79° | 4.61

## CC(=O)C[C@H](C=O)Cc1ccco1

1: C1-C2-C4-C5 -170°; C2-C4-C5-C6 -168°; C4-C5-C6-O7 14°; C4-C5-C8-C9 52°; C5-C8-C9-C10 -118° | 0.00
2: C1-C2-C4-C5 146°; C2-C4-C5-C6 -68°; C4-C5-C6-O7 7°; C4-C5-C8-C9 57°; C5-C8-C9-C10 -114° | 1.56
3: C1-C2-C4-C5 -177°; C2-C4-C5-C6 61°; C4-C5-C6-O7 28°; C4-C5-C8-C9 -54°; C5-C8-C9-C10 117° | 2.45
4: C1-C2-C4-C5 158°; C2-C4-C5-C6 65°; C4-C5-C6-O7 -151°; C4-C5-C8-C9 -45°; C5-C8-C9-C10 116° | 3.28
5: C1-C2-C4-C5 155°; C2-C4-C5-C6 63°; C4-C5-C6-O7 -154°; C4-C5-C8-C9 -56°; C5-C8-C9-C10 -96° | 4.99